## Geometry and vibrations (computed, gas phase, Å, at the energy minimum)

### C[S@@](=O)[C@@H]1C(=O)NC(=O)[C@@H]1CCO, C7H11NO4S

Harmonic vibrations (cm^-1): 46, 52, 74, 126, 156, 169, 189, 192, 228, 263, 271, 323, 378, 402, 415, 477, 541, 590, 603, 641, 649, 675, 705, 744, 770, 811, 898, 920, 947, 956, 985, 1048, 1064, 1109, 1120, 1142, 1179, 1197, 1219, 1248, 1261, 1300, 1343, 1350, 1377, 1383, 1390, 1405, 1453, 1466, 1473, 1483, 1519, 1790, 1832, 2972, 3019, 3035, 3050, 3093, 3098, 3113, 3152, 3173, 3620, 3715
Zero-point energy: 492.8 kJ/mol
Entropy at 298.15 K (vibrations below 60 cm^-1 counted as 60): 475.8 J/(mol K)
Rotational constants (GHz): 1.179, 0.538, 0.435

24
C[S@@](=O)[C@@H]1C(=O)NC(=O)[C@@H]1CCO C7H11NO4S
C -2.9597 1.2700 1.1483
O -0.4893 0.9697 2.0508
H -3.1512 2.1085 1.8137
C 0.8302 -1.4342 0.3448
O 3.6208 0.0571 -0.6533
H 3.2544 -0.7106 -0.1960
C -1.4825 -1.3696 0.5090
C -1.0855 -0.1405 -0.2853
H -3.2155 0.3275 1.6237
H 3.0129 1.5240 -1.8686
H -3.5097 1.4001 0.2175
H 0.3873 -0.9122 -1.6241
H 0.7417 1.5773 -1.4027
H -0.2861 -2.7644 1.5293
H -1.7504 0.0269 -1.1304
C 0.3880 -0.3831 -0.6644
N -0.3100 -1.9881 0.8872
C 1.2886 0.8445 -0.8042
C 2.6236 0.5780 -1.4962
S -1.2028 1.3362 0.8060
H 1.4788 1.2956 0.1707
H 2.4584 -0.0706 -2.3670
O -2.5937 -1.7392 0.7942
O 1.9519 -1.8029 0.5966

### C[S@@](=O)[C@@H]1C(=O)NC(=O)[C@H]1CCO, C7H11NO4S

Harmonic vibrations (cm^-1): 44, 72, 98, 133, 144, 160, 168, 200, 228, 257, 282, 314, 357, 412, 449, 495, 552, 589, 613, 624, 653, 662, 690, 724, 804, 844, 912, 922, 953, 963, 978, 1017, 1094, 1101, 1106, 1130, 1191, 1194, 1220, 1238, 1284, 1297, 1336, 1346, 1366, 1376, 1382, 1413, 1447, 1458, 1475, 1486, 1511, 1798, 1842, 3011, 3030, 3047, 3058, 3087, 3089, 3107, 3155, 3159, 3617, 3716
Zero-point energy: 493.3 kJ/mol
Entropy at 298.15 K (vibrations below 60 cm^-1 counted as 60): 472.8 J/(mol K)
Rotational constants (GHz): 0.828, 0.708, 0.471

24
C[S@@](=O)[C@@H]1C(=O)NC(=O)[C@H]1CCO C7H11NO4S
H 2.3870 0.3123 0.5721
C -1.2188 -0.8265 -1.3280
C -0.1210 -0.6122 -0.2905
H -2.1762 0.1789 -2.9570
O -0.2463 0.7840 -2.8691
H -0.9269 -1.6681 -1.9555
O -0.4790 0.1372 3.2267
N 0.0544 -1.6158 1.8316
H 0.2383 1.3749 -2.2777
C 0.1802 -1.8908 0.4724
H -1.8113 1.2383 -1.6008
C 2.1509 1.1273 1.2538
H 2.9008 1.9089 1.1628
H -1.4678 0.8052 0.7125
S 0.6019 1.9015 0.7851
H 0.7853 -0.3276 -0.8315
C -0.3208 -0.3232 2.1241
H 2.0905 0.7898 2.2868
C -1.4270 0.4061 -2.1996
H 0.2036 -2.3129 2.5442
C -0.4575 0.4046 0.8001
O 0.7438 2.2618 -0.6508
H -2.1579 -1.0892 -0.8317
O 0.4736 -2.9644 0.0199